## Computed vibrations of CC(=O)/C(CC=O)=N/O, C5H7NO3 (gas phase, harmonic)

Harmonic vibrations (cm^-1): 28, 57, 114, 119, 122, 220, 265, 328, 396, 406, 493, 514, 597, 603, 681, 760, 849, 922, 984, 995, 1043, 1050, 1135, 1232, 1315, 1359, 1399, 1413, 1422, 1446, 1471, 1478, 1689, 1750, 1785, 2947, 3061, 3062, 3115, 3136, 3172, 3832
Zero-point energy: 75.4 kcal/mol
Entropy at 298.15 K (vibrations below 60 cm^-1 counted as 60): 411.3 J/(mol K)
Rotational constants (GHz): 2.069, 1.409, 1.030